# Computed conformers (gas phase, atoms numbered as in the SMILES, hydrogens last, ±0.1 kcal/mol)

## OCN(c1cc[nH]n1)c1nnsc1[C@H](O)[C@H]1[C@@H]2N[C@@H]2CC[C@H]1NO

conformer: shape | relative energy (kcal/mol)
- 1: H25-O1-C2-N3 -63°; O1-C2-N3-C4 -65°; C2-N3-C4-C5 -10°; C2-N3-C9-N10 -33°; S12-C13-C14-O15 -92°; hydrogen bond O1-H···N10 2.18 Å; hydrogen bond O15-H···N8 1.86 Å | 0.00
- 2: H25-O1-C2-N3 -59°; O1-C2-N3-C4 -65°; C2-N3-C4-C5 -2°; C2-N3-C9-N10 -41°; S12-C13-C14-O15 -163°; hydrogen bond O1-H···N10 2.17 Å; hydrogen bond O15-H···N8 1.83 Å | 1.26
- 3: H25-O1-C2-N3 -64°; O1-C2-N3-C4 -65°; C2-N3-C4-C5 -10°; C2-N3-C9-N10 -32°; S12-C13-C14-O15 -92°; hydrogen bond O1-H···N10 2.17 Å; hydrogen bond O15-H···N8 1.85 Å | 2.97
- 4: H25-O1-C2-N3 -78°; O1-C2-N3-C4 -154°; C2-N3-C4-C5 -130°; C2-N3-C9-N10 14°; S12-C13-C14-O15 17°; hydrogen bond O1-H···N10 2.23 Å; hydrogen bond O15-H···O24 1.87 Å | 3.13
- 5: H25-O1-C2-N3 70°; O1-C2-N3-C4 -73°; C2-N3-C4-C5 -167°; C2-N3-C9-N10 109°; S12-C13-C14-O15 -138°; hydrogen bond O1-H···N8 2.13 Å; hydrogen bond O15-H···O24 1.77 Å | 3.62

## OCN1[C@H](C(F)F)C[C@]2(O)CCC[C@H]12

- 1: H15-O1-C2-N3 173°; O1-C2-N3-C4 -65°; N3-C4-C5-F6 -177°; C8-C9-O10-H22 78°; hydrogen bond O10-H···O1 2.03 Å | 0.00
- 2: H15-O1-C2-N3 -177°; O1-C2-N3-C4 -64°; N3-C4-C5-F6 -67°; C8-C9-O10-H22 75°; hydrogen bond O10-H···O1 1.99 Å | 1.16
- 3: H15-O1-C2-N3 50°; O1-C2-N3-C4 75°; N3-C4-C5-F6 -175°; C8-C9-O10-H22 -70° | 1.79
- 4: H15-O1-C2-N3 -69°; O1-C2-N3-C4 -53°; N3-C4-C5-F6 -178°; C8-C9-O10-H22 -66° | 2.66
- 5: H15-O1-C2-N3 -80°; O1-C2-N3-C4 86°; N3-C4-C5-F6 77°; C8-C9-O10-H22 -71° | 3.00